Reaction energies, computed (gas phase, 298.15 K, from a machine-learned potential, ±4 kJ/mol):

{"reaction": "Cn1nnc(C(O)Cl)n1 + Cl (hydrogen chloride) -> Cn1nnc(CO)n1 + ClCl (chlorine)", "type": "reverse of the chlorination of a saturated carbon", "heat_of_reaction_kj_per_mol": 131.6, "gibbs_energy_of_reaction_kj_per_mol": 128.2}
{"reaction": "N#Cc1ccc(CSCCc2ccccc2[N+](=O)[O-])cc1 + O (water) -> N#Cc1ccc(CSCCc2ccccc2)cc1 + O[N+](=O)[O-] (nitric acid)", "type": "reverse of the nitration of the aromatic ring with nitric acid", "heat_of_reaction_kj_per_mol": 112.0, "gibbs_energy_of_reaction_kj_per_mol": 104.2}
{"reaction": "C#CCOC(=O)C(=O)c1ccccc1 + [H][H] (hydrogen) -> C#CCOC(=O)C(O)c1ccccc1", "type": "reverse of the loss of hydrogen from the alcohol", "heat_of_reaction_kj_per_mol": -85.1, "gibbs_energy_of_reaction_kj_per_mol": -48.3}
{"reaction": "CC(=O)CCC(=O)O + Cc1ccccc1 (toluene) -> O=C(O)CCC(=O)Cc1ccccc1 + C (methane)", "type": "reverse of the exchange of groups with methane", "heat_of_reaction_kj_per_mol": -9.9, "gibbs_energy_of_reaction_kj_per_mol": 4.8}
{"reaction": "O=C1CC(=O)N(c2ccc(Cl)cc2Cl)C(=O)N1 + Cl (hydrogen chloride) -> O=C1CC(=O)N(c2ccc(Cl)cc2)C(=O)N1 + ClCl (chlorine)", "type": "reverse of the chlorination of the aromatic ring", "heat_of_reaction_kj_per_mol": 119.2, "gibbs_energy_of_reaction_kj_per_mol": 115.4}
{"reaction": "CN(C)c1cnccc1-c1ccccc1Cl + Cl (hydrogen chloride) -> CN(C)c1cnccc1-c1ccccc1 + ClCl (chlorine)", "type": "reverse of the chlorination of the aromatic ring", "heat_of_reaction_kj_per_mol": 119.1, "gibbs_energy_of_reaction_kj_per_mol": 116.5}